Computed proton affinities of CC(CO)OO (gas phase, 298.15 K, ±0.018 eV)

| ion formed | atom | proton affinity (eV) |
| --- | --- | --- |
| CC(C[OH2+])OO | O | 8.459 |
| CC(CO)[OH+]O | O | 8.240 |